Reaction enthalpies from bond strengths (calculated, gas phase, 298.15 K, bond dissociation enthalpies in kcal/mol, ±0.5 kcal/mol)

C=CCCC(O)CO + O -> C=CCCO + OCCO: ΔH 15.8 kcal/mol
  broken: C-C in C=CCCC(O)CO 87.0, O-H in O 118.6
  formed: C-O in C=CCCO 95.5, C-H in OCCO 94.3

CCc1cocc1Br + N -> Nc1cocc1Br + CC: ΔH 8.5 kcal/mol
  broken: C-C in CCc1cocc1Br 111.8, N-H in N 107.2
  formed: C-N in Nc1cocc1Br 109.5, C-H in CC 101.0

CN(C)C1=NNCC1 + Cl -> CN(C)C1=NNCC1Cl + [H][H]: ΔH 15.5 kcal/mol
  broken: C-H in CN(C)C1=NNCC1 83.7, Cl-H in Cl 103.0
  formed: C-Cl in CN(C)C1=NNCC1Cl 67.1, H-H in [H][H] 104.1